Computed bond strengths (gas phase, 298.15 K, some bonds left out, from a machine-learned potential, ±0.5 kcal/mol)

**CSc1ccc2cc(C(C)C)oc2c1**

bond	radicals formed	bond dissociation enthalpy (kcal/mol)
C-S	[CH3] + CC(C)c1cc2ccc([S])cc2o1	64.4
C-C	C[CH]c1cc2ccc(SC)cc2o1 + [CH3]	72.7
C-H	CSc1ccc2cc([C](C)C)oc2c1 + [H]	81.1
C-S	C[S] + CC(C)c1cc2cc[c]cc2o1	85.7
C-H	[CH2]Sc1ccc2cc(C(C)C)oc2c1 + [H]	93.4
C-H	[CH2]C(C)c1cc2ccc(SC)cc2o1 + [H]	102.3
C-C	CSc1ccc2c[c]oc2c1 + C[CH]C	110.6
C-H	CSc1[c]cc2cc(C(C)C)oc2c1 + [H]	112.2
C-H	CSc1c[c]c2cc(C(C)C)oc2c1 + [H]	113.1
C-H	CSc1[c]c2oc(C(C)C)cc2cc1 + [H]	114.0
C-H	CSc1ccc2[c]c(C(C)C)oc2c1 + [H]	120.0

**NC(=O)c1c[nH]c(Cl)n1**

bond	radicals formed	bond dissociation enthalpy (kcal/mol)
N-H	NC(=O)C1=C[N]C(Cl)=N1 + [H]	93.9
C-Cl	NC(=O)c1c[nH][c]n1 + [Cl]	99.0
C-N	[NH2] + O=[C]c1c[nH]c(Cl)n1	103.6
C-C	N[C]=O + Clc1n[c]c[nH]1	110.8
C-H	NC(=O)c1[c][nH]c(Cl)n1 + [H]	122.4

**[SiH3]C(Br)CC1CCC1**

bond	radicals formed	bond dissociation enthalpy (kcal/mol)
C-Br	[SiH3][CH]CC1CCC1 + [Br]	68.1
C-Si	[SiH3] + Br[CH]CC1CCC1	83.4
C-C	[SiH3][CH]Br + [CH2]C1CCC1	84.7
C-C	[CH2]C([SiH3])Br + [CH]1CCC1	88.0
Si-H	[SiH2]C(Br)CC1CCC1 + [H]	91.9
C-H	[SiH3][C](Br)CC1CCC1 + [H]	93.3
C-H	[SiH3]C(Br)[CH]C1CCC1 + [H]	95.0
C-H	[SiH3]C(Br)C[C]1CCC1 + [H]	98.6
C-H	[SiH3]C(Br)CC1C[CH]C1 + [H]	100.1
C-H	[SiH3]C(Br)CC1[CH]CC1 + [H]	100.5

**N#Cc1cccc(C(=O)Cc2ccccc2)c1**

bond	radicals formed	bond dissociation enthalpy (kcal/mol)
C-C	N#Cc1cccc([C]=O)c1 + [CH2]c1ccccc1	73.1
C-H	N#Cc1cccc(C(=O)[CH]c2ccccc2)c1 + [H]	84.0
C-C	[CH2]C(=O)c1cccc(C#N)c1 + [c]1ccccc1	97.3
C-C	N#Cc1c[c]ccc1 + O=[C]Cc1ccccc1	98.5
C-H	N#Cc1cc[c]c(C(=O)Cc2ccccc2)c1 + [H]	112.4
C-H	N#Cc1cccc(C(=O)Cc2[c]cccc2)c1 + [H]	112.6
C-H	N#Cc1cccc(C(=O)Cc2c[c]ccc2)c1 + [H]	112.8
C-H	N#Cc1[c]c(C(=O)Cc2ccccc2)ccc1 + [H]	112.9
C-H	N#Cc1cccc(C(=O)Cc2cc[c]cc2)c1 + [H]	113.1
C-H	N#Cc1c[c]cc(C(=O)Cc2ccccc2)c1 + [H]	113.4
C-H	N#Cc1[c]ccc(C(=O)Cc2ccccc2)c1 + [H]	114.7
C-C	[C]#N + O=C(Cc1ccccc1)c1c[c]ccc1	133.2

**N#CCCC(=O)N=CC(F)(F)F**

bond	radicals formed	bond dissociation enthalpy (kcal/mol)
C-C	[CH2]CC#N + O=[C]N=CC(F)(F)F	68.7
C-C	[CH2]C#N + [CH2]C(=O)N=CC(F)(F)F	77.1
C-N	N#CCC[C]=O + [N]=CC(F)(F)F	77.3
C-C	[CH]=NC(=O)CCC#N + F[C](F)F	92.6
C-H	N#C[CH]CC(=O)N=CC(F)(F)F + [H]	93.6
C-H	N#CC[CH]C(=O)N=CC(F)(F)F + [H]	94.3
C-H	N#CCCC(=O)N=[C]C(F)(F)F + [H]	101.1
C-F	N#CCCC(=O)N=C[C](F)F + [F]	111.5
C-C	[C]#N + [CH2]CC(=O)N=CC(F)(F)F	119.6

**CC(=O)OC(N)C(=O)OCO**

bond	radicals formed	bond dissociation enthalpy (kcal/mol)
C-O	CC([O])=O + N[CH]C(=O)OCO	70.3
C-N	CC(=O)O[CH]C(=O)OCO + [NH2]	82.8
C-H	CC(=O)O[C](N)C(=O)OCO + [H]	83.8
C-C	CC(=O)O[CH]N + O=[C]OCO	87.8
C-O	CC(=O)OC(N)C([O])=O + [CH2]O	93.2
C-C	[CH3] + NC(O[C]=O)C(=O)OCO	95.0
C-H	CC(=O)OC(N)C(=O)O[CH]O + [H]	98.1
C-H	[CH2]C(=O)OC(N)C(=O)OCO + [H]	98.7
C-O	CC(=O)OC(N)[C]=O + [O]CO	99.1
C-O	[CH2]OC(=O)C(N)OC(C)=O + [OH]	100.5
C-O	C[C]=O + NC([O])C(=O)OCO	100.5
N-H	CC(=O)OC([NH])C(=O)OCO + [H]	103.4
O-H	CC(=O)OC(N)C(=O)OC[O] + [H]	106.4

**O=C(Cc1ncno1)c1cccnc1**

bond	radicals formed	bond dissociation enthalpy (kcal/mol)
C-C	O=[C]c1cccnc1 + [CH2]c1ncno1	73.4
C-H	O=C([CH]c1ncno1)c1cccnc1 + [H]	90.5
C-C	O=[C]Cc1ncno1 + [c]1cccnc1	98.9
C-C	[CH2]C(=O)c1cccnc1 + [c]1ncno1	105.7
C-H	O=C(Cc1ncno1)c1[c]nccc1 + [H]	105.8
C-H	O=C(Cc1ncno1)c1cc[c]nc1 + [H]	107.8
C-H	O=C(Cc1ncno1)c1[c]ccnc1 + [H]	111.9
C-H	O=C(Cc1ncno1)c1c[c]cnc1 + [H]	113.6
C-H	O=C(Cc1n[c]no1)c1cccnc1 + [H]	118.9

**CSC1CC(C(F)(F)F)C(=O)O1**

bond	radicals formed	bond dissociation enthalpy (kcal/mol)
C-S	C[S] + O=C1O[CH]CC1C(F)(F)F	72.9
C-S	[CH3] + O=C1OC([S])CC1C(F)(F)F	76.9
C-C	CSC1C[CH]C(=O)O1 + F[C](F)F	91.4
C-H	CS[C]1CC(C(F)(F)F)C(=O)O1 + [H]	94.1
C-H	[CH2]SC1CC(C(F)(F)F)C(=O)O1 + [H]	95.8
C-H	CSC1C[C](C(F)(F)F)C(=O)O1 + [H]	97.5
C-H	CSC1[CH]C(C(F)(F)F)C(=O)O1 + [H]	100.0
C-F	CSC1CC([C](F)F)C(=O)O1 + [F]	126.5